Conformers, computed (gas phase, atoms numbered as in the SMILES, hydrogens last, ±0.4 kJ/mol)

CP(C)c1ccncc1C(=O)O

conformer	shape	energy above the lowest (kJ/mol)
1	C1-P2-C4-C5 4°; C8-C9-C10-O11 -168°; C9-C10-O12-H22 -180°	0.00
2	C1-P2-C4-C5 18°; C8-C9-C10-O11 -24°; C9-C10-O12-H22 -178°	9.40
3	C1-P2-C4-C5 109°; C8-C9-C10-O11 -140°; C9-C10-O12-H22 -176°	16.15
4	C1-P2-C4-C5 150°; C8-C9-C10-O11 -53°; C9-C10-O12-H22 -177°	22.95

c1nc2c(s1)CCNC2

conformer	shape	energy above the lowest (kJ/mol)
1	differs in other angles	0.00
2	differs in other angles	0.05

C#CCC(=N)OCP(C)C

conformer	shape	energy above the lowest (kJ/mol)
1	C2-C3-C4-N5 2°; C3-C4-O6-C7 -180°; C4-O6-C7-P8 -176°; O6-C7-P8-C9 -50°	0.00
2	C2-C3-C4-N5 0°; C3-C4-O6-C7 -180°; C4-O6-C7-P8 -103°; O6-C7-P8-C9 -52°	0.50
3	C2-C3-C4-N5 0°; C3-C4-O6-C7 -180°; C4-O6-C7-P8 -178°; O6-C7-P8-C9 -175°	4.45
4	C2-C3-C4-N5 0°; C3-C4-O6-C7 180°; C4-O6-C7-P8 -103°; O6-C7-P8-C9 -178°	7.75

CC[C@H](Cl)CCCc1ccccc1

conformer	shape	energy above the lowest (kJ/mol)
1	C1-C2-C3-Cl4 -63°; C2-C3-C5-C6 180°; C3-C5-C6-C7 56°; C5-C6-C7-C8 56°; C6-C7-C8-C9 -116°	0.00
2	C1-C2-C3-Cl4 -62°; C2-C3-C5-C6 -175°; C3-C5-C6-C7 178°; C5-C6-C7-C8 -64°; C6-C7-C8-C9 -72°	0.92
3	C1-C2-C3-Cl4 -64°; C2-C3-C5-C6 -176°; C3-C5-C6-C7 175°; C5-C6-C7-C8 60°; C6-C7-C8-C9 -110°	2.13
4	C1-C2-C3-Cl4 -63°; C2-C3-C5-C6 -180°; C3-C5-C6-C7 57°; C5-C6-C7-C8 174°; C6-C7-C8-C9 -94°	2.54
5	C1-C2-C3-Cl4 -65°; C2-C3-C5-C6 58°; C3-C5-C6-C7 177°; C5-C6-C7-C8 64°; C6-C7-C8-C9 72°	3.41